# Bond lengths and angles, calculated (isolated molecules, atoms numbered as in the SMILES, hydrogens last)

## CC(=O)N/C(O)=C/C(=O)Cc1ccncc1

bond	length (Å)
C1-C2	1.506
C2=O3	1.209
C2-N4	1.386
N4-C5	1.377
C5-O6	1.318
C5=C7	1.369
C7-C8	1.430
C8=O9	1.246
C8-C10	1.514
C10-C11	1.507
C11:C12	1.392
C12:C13	1.388
C13:N14	1.337
N14:C15	1.334
C15:C16	1.390
C16:C11	1.390

angle	value (degrees)
C1-C2-O3	123.6
C1-C2-N4	113.2
O3-C2-N4	123.2
C2-N4-C5	128.1
N4-C5-O6	110.9
N4-C5-C7	126.4
O6-C5-C7	122.7
C5-C7-C8	118.1
C7-C8-O9	123.2
C7-C8-C10	117.9
O9-C8-C10	118.9
C8-C10-C11	109.3
C10-C11-C12	120.8
C10-C11-C16	121.7

## CC(=O)NCC(=O)/C=C(/O)[C@H]1CO1

bond	length (Å)
C1-C2	1.508
C2=O3	1.220
C2-N4	1.355
N4-C5	1.432
C5-C6	1.514
C6=O7	1.224
C6-C8	1.455
C8=C9	1.348
C9-O10	1.339
C9-C11	1.489
C11-C12	1.464
C12-O13	1.435
O13-C11	1.437

angle	value (degrees)
C1-C2-O3	122.7
C1-C2-N4	115.5
O3-C2-N4	121.8
C2-N4-C5	121.0
N4-C5-C6	109.8
C5-C6-O7	120.4
C5-C6-C8	115.1
O7-C6-C8	124.5
C6-C8-C9	123.1
C8-C9-O10	120.2
C8-C9-C11	125.6
O10-C9-C11	114.2
C9-C11-C12	119.0
C9-C11-O13	112.3

## CC(=O)NCC(=O)/C=C(\O)[C@H]1CO1

bond	length (Å)
C1-C2	1.508
C2=O3	1.220
C2-N4	1.355
N4-C5	1.433
C5-C6	1.507
C6=O7	1.239
C6-C8	1.440
C8=C9	1.358
C9-O10	1.325
C9-C11	1.481
C11-C12	1.468
C12-O13	1.426
O13-C11	1.418

angle	value (degrees)
C1-C2-O3	122.5
C1-C2-N4	115.8
O3-C2-N4	121.7
C2-N4-C5	120.8
N4-C5-C6	110.2
C5-C6-O7	119.9
C5-C6-C8	117.5
O7-C6-C8	122.6
C6-C8-C9	119.9
C8-C9-O10	124.0
C8-C9-C11	123.3
O10-C9-C11	112.7
C9-C11-C12	120.1
C9-C11-O13	116.3